**Bonds broken and formed (computed, isolated molecules, 298.15 K, bond dissociation enthalpies in kJ/mol, ±2 kJ/mol)**

CCCC=CO + chlorine (ClCl) → CCCCl + OC=CCl; broken C-C in CCCC=CO 425.4, Cl-Cl in chlorine (ClCl) 242.0; formed C-Cl in CCCCl 356.2, C-Cl in OC=CCl 409.1; ΔH 667.4 - 765.3 = -97.9 kJ/mol

CC(=O)CC1C=CC1 + chlorine (ClCl) → hydrogen chloride (Cl) + CC(=O)C(Cl)C1C=CC1; broken H-C in CC(=O)CC1C=CC1 383.5, Cl-Cl in chlorine (ClCl) 242.0; formed H-Cl in hydrogen chloride (Cl) 431.1, C-Cl in CC(=O)C(Cl)C1C=CC1 314.6; ΔH 625.5 - 745.7 = -120.2 kJ/mol

N#CCC(N)CC#N + chlorine (ClCl) → N#CCC(N)(Cl)CC#N + hydrogen chloride (Cl); broken C-H in N#CCC(N)CC#N 386.4, Cl-Cl in chlorine (ClCl) 242.0; formed C-Cl in N#CCC(N)(Cl)CC#N 330.9, H-Cl in hydrogen chloride (Cl) 431.1; ΔH 628.4 - 762.0 = -133.6 kJ/mol